Calculated positions (Å), relaxed positions (Å), forces (eV/Å, ±0.009) and work on the way back, half of force times distance (eV), distorted molecules. Atoms in the order of the SMILES, hydrogens last

**C=C/C=C\ON=O**

12
positions, relaxed positions, forces, work
C -0.330 0.605 -2.383 -0.335 0.602 -2.405 0.919 0.185 -1.873 0.018
C 0.087 0.218 -1.200 0.098 0.242 -1.191 0.801 -0.011 1.100 0.009
C -0.752 0.139 -0.043 -0.776 0.162 -0.035 -1.608 0.150 1.215 0.026
C -0.377 -0.177 1.222 -0.387 -0.188 1.194 -0.242 0.398 -2.534 0.034
O 0.920 -0.474 1.442 0.923 -0.509 1.455 0.614 -0.392 1.238 0.016
N 1.074 -0.790 2.892 1.071 -0.845 2.864 1.729 -0.433 -0.257 0.013
O 2.185 -1.114 3.114 2.174 -1.126 3.099 -1.537 0.475 -0.217 0.007
H 0.342 0.707 -3.246 0.336 0.654 -3.248 -0.217 -0.130 0.586 0.004
H -1.335 0.827 -2.581 -1.374 0.852 -2.576 -1.310 0.273 -0.099 0.029
H 1.127 0.034 -1.032 1.140 -0.002 -1.041 0.509 -0.220 -0.048 0.007
H -1.818 0.411 -0.177 -1.823 0.401 -0.166 0.724 -0.318 0.130 0.000
H -1.055 -0.259 2.029 -1.046 -0.245 2.049 -0.382 0.026 0.760 0.006

Sum of the work: 0.170 eV. Energy above the relaxed shape: 0.170 eV

**CC#CCC(=O)C(=O)CCCl**

20
positions, relaxed positions, forces, work
C -2.113 -3.949 1.777 -2.113 -3.949 1.777 -0.017 0.025 0.013 0.000
C -1.261 -3.024 1.039 -1.261 -3.024 1.039 0.015 0.009 -0.006 0.000
C -0.556 -2.259 0.431 -0.556 -2.259 0.431 -0.001 -0.008 0.001 0.000
C 0.291 -1.326 -0.296 0.291 -1.326 -0.296 0.029 0.002 -0.003 0.000
C -0.015 0.124 0.006 -0.015 0.124 0.006 -0.031 0.032 0.027 0.000
O -0.869 0.516 0.761 -0.869 0.516 0.761 0.018 -0.029 -0.006 0.000
C 0.862 1.145 -0.738 0.862 1.145 -0.738 -0.117 0.015 -0.010 0.000
O 1.723 0.758 -1.496 1.723 0.758 -1.496 0.022 0.017 -0.013 0.000
C 0.579 2.595 -0.459 0.579 2.595 -0.459 -2.199 0.455 -0.568 0.000
C 1.513 3.494 -1.237 1.513 3.494 -1.237 -0.112 0.017 -0.036 0.000
Cl 1.153 5.205 -0.886 1.153 5.205 -0.886 0.011 0.000 0.000 0.000
H -2.752 -4.509 1.098 -2.752 -4.509 1.098 -0.006 -0.009 -0.003 0.000
H -2.749 -3.406 2.475 -2.749 -3.406 2.475 0.007 -0.009 -0.009 0.000
H -1.512 -4.657 2.344 -1.512 -4.657 2.344 0.004 -0.012 0.005 0.000
H 0.203 -1.462 -1.376 0.203 -1.462 -1.376 -0.005 -0.004 -0.005 0.000
H 1.349 -1.491 -0.080 1.349 -1.491 -0.080 -0.018 0.000 0.002 0.000
H -0.569 2.819 -0.728 -0.465 2.799 -0.703 2.509 -0.509 0.598 0.143
H 0.664 2.767 0.615 0.664 2.767 0.615 -0.108 0.022 -0.016 0.000
H 1.403 3.355 -2.307 1.403 3.355 -2.307 0.007 -0.002 0.008 0.000
H 2.551 3.321 -0.969 2.551 3.321 -0.969 -0.007 -0.012 0.019 0.000

Sum of the work: 0.143 eV. Energy above the relaxed shape: 0.159 eV

**COc1ccc(C/C(CC#N)=N/O)cc1**

27
positions, relaxed positions, forces, work
C -0.958 -4.054 -2.020 -0.900 -4.033 -1.918 -1.356 -3.283 1.830 0.020
O -1.330 -2.798 -2.266 -1.266 -2.702 -2.230 -1.501 4.382 -0.153 0.160
C -0.916 -1.774 -1.373 -1.039 -1.764 -1.273 -0.266 -1.576 -0.269 -0.005
C -0.340 -2.019 -0.102 -0.482 -2.027 -0.028 0.498 -4.740 0.228 -0.008
C -0.227 -1.133 0.885 -0.296 -0.979 0.877 1.379 4.756 2.690 0.308
C -0.609 0.266 0.493 -0.660 0.320 0.560 1.974 -1.026 5.952 0.121
C -0.447 1.394 1.465 -0.440 1.463 1.524 0.627 2.613 1.939 0.150
C 0.563 2.484 0.982 0.615 2.396 1.009 9.846 -30.849 5.313 1.685
C 2.005 1.934 0.661 2.019 1.888 0.778 -5.039 -6.979 5.880 0.469
C 2.376 0.769 1.831 2.418 0.897 1.777 -12.850 23.749 -22.160 1.848
N 2.808 0.124 2.460 2.719 0.118 2.574 12.940 -20.438 19.782 0.613
N 0.285 3.456 0.737 0.250 3.583 0.709 -10.700 29.995 -6.603 2.184
O 1.171 4.379 0.244 1.307 4.341 0.178 5.308 -6.948 1.694 0.437
C -1.165 0.612 -0.601 -1.216 0.567 -0.700 -2.088 -3.434 -8.447 0.549
C -1.237 -0.527 -1.704 -1.408 -0.457 -1.607 -1.531 3.788 2.139 0.367
H -1.176 -4.720 -2.899 -1.157 -4.625 -2.790 0.376 0.892 0.765 0.088
H 0.065 -3.885 -1.836 0.170 -4.112 -1.726 1.707 -1.764 0.566 0.321
H -1.578 -4.543 -1.084 -1.451 -4.401 -1.052 1.720 1.022 -1.925 0.151
H -0.094 -3.107 0.112 -0.186 -3.025 0.256 -0.222 1.465 -0.148 0.060
H 0.307 -1.118 2.086 0.151 -1.191 1.840 -1.725 -0.894 -4.078 0.669
H -0.026 1.100 2.490 -0.134 1.069 2.495 -1.128 0.196 -1.245 0.055
H -1.295 2.155 1.524 -1.354 2.038 1.662 0.158 -1.901 0.458 0.138
H 2.137 1.361 -0.155 2.071 1.423 -0.208 -0.257 -1.584 -3.137 0.043
H 2.492 2.733 0.630 2.721 2.716 0.790 5.421 5.979 0.447 0.606
H 0.875 5.143 -0.015 0.893 5.196 0.044 -4.035 5.991 -1.676 0.073
H -1.668 1.507 -0.947 -1.502 1.577 -0.967 0.517 0.318 0.635 0.048
H -1.908 -0.382 -2.531 -1.842 -0.275 -2.580 0.227 0.268 -0.478 0.034

Sum of the work: 11.181 eV. Energy above the relaxed shape: 10.615 eV

**NC[C@H](C=O)/C=C\c1ccc(N)cc1**

28
positions, relaxed positions, forces, work
N -0.858 3.312 -1.448 -0.830 3.294 -1.393 3.168 -4.809 -2.164 0.028
C -1.462 1.906 -1.617 -1.485 2.001 -1.568 0.629 3.584 4.545 0.274
C -0.471 0.843 -1.760 -0.446 0.908 -1.783 0.035 4.300 -3.074 0.176
C 0.245 1.113 -3.041 0.303 1.099 -3.082 2.852 -0.735 -2.559 0.140
O 0.008 2.010 -3.843 0.060 1.959 -3.896 0.332 -1.549 1.302 0.014
C -0.996 -0.408 -1.791 -1.049 -0.470 -1.803 -3.177 -3.421 -3.394 0.211
C -0.861 -1.365 -0.959 -0.905 -1.425 -0.874 1.325 -4.191 4.882 0.304
C -0.139 -1.358 0.382 -0.173 -1.349 0.399 -1.767 4.249 -0.022 0.049
C 0.523 -2.448 0.897 0.524 -2.473 0.853 -1.518 -2.237 -4.921 0.135
C 1.195 -2.416 2.007 1.239 -2.454 2.039 3.428 -2.724 5.038 0.208
C 1.217 -1.290 2.846 1.266 -1.303 2.830 2.475 -3.590 1.206 0.074
N 1.909 -1.357 4.100 1.932 -1.297 4.055 0.682 2.756 0.057 0.089
C 0.537 -0.248 2.429 0.546 -0.185 2.404 -2.857 6.202 -0.157 0.184
C -0.204 -0.139 1.226 -0.158 -0.210 1.211 3.177 -6.626 0.053 0.308
H -0.478 3.549 -2.367 -0.478 3.610 -2.287 -0.480 0.459 0.651 0.040
H -1.452 3.935 -1.078 -1.502 3.984 -1.084 -2.629 2.530 1.170 0.124
H -2.066 1.767 -0.717 -2.044 1.771 -0.660 0.257 -0.267 0.263 0.010
H -2.157 1.967 -2.320 -2.195 1.976 -2.402 -2.652 -0.308 -3.628 0.198
H 0.223 0.953 -1.055 0.305 0.966 -0.991 2.910 0.369 3.063 0.220
H 1.189 0.297 -3.262 1.109 0.367 -3.266 -2.236 1.946 0.417 0.157
H -1.594 -0.746 -2.658 -1.645 -0.709 -2.678 0.249 0.761 0.140 0.006
H -1.285 -2.371 -1.092 -1.364 -2.386 -1.082 -0.062 0.583 -0.574 -0.005
H 0.557 -3.398 0.268 0.514 -3.376 0.256 -0.156 1.323 0.848 0.013
H 1.741 -3.410 2.378 1.774 -3.338 2.364 -1.145 2.347 -0.816 0.071
H 2.208 -0.340 4.375 2.205 -0.383 4.375 -0.646 -2.747 -0.519 0.060
H 2.741 -1.968 4.119 2.692 -1.953 4.120 -0.827 0.582 -0.336 0.024
H 0.489 0.710 3.064 0.531 0.705 3.019 0.268 -1.552 -0.703 0.025
H -0.704 0.682 0.940 -0.726 0.664 0.925 -1.633 2.765 -0.770 -0.001

Sum of the work: 3.137 eV. Energy above the relaxed shape: 3.084 eV

**O=C1OC[C@H](C(F)(F)F)[C@H]1C(F)(F)F**

18
positions, relaxed positions, forces, work
O 1.439 -2.354 -0.456 1.419 -2.417 -0.511 1.493 -5.645 -1.877 0.215
C 1.052 -1.325 -0.200 1.084 -1.323 -0.183 -0.523 5.396 2.577 0.019
O 1.821 -0.483 0.607 1.828 -0.519 0.605 -0.101 -1.260 -0.313 0.023
C 1.210 0.740 0.823 1.208 0.753 0.808 -0.077 1.390 -0.219 0.011
C -0.261 0.585 0.377 -0.255 0.603 0.371 0.202 1.080 -0.496 0.012
C -1.165 0.369 1.537 -1.165 0.361 1.552 -1.282 0.017 0.548 0.004
F -1.158 1.415 2.401 -1.143 1.396 2.394 -0.146 -0.676 -0.790 0.008
F -2.451 0.134 1.142 -2.428 0.182 1.160 0.840 0.658 0.200 0.027
F -0.815 -0.712 2.214 -0.799 -0.727 2.239 0.350 -0.416 0.526 0.012
C -0.242 -0.607 -0.537 -0.221 -0.613 -0.550 0.864 -0.250 -0.793 0.015
C -0.215 -0.233 -2.008 -0.221 -0.208 -2.008 -0.212 1.249 0.310 0.016
F 0.796 0.614 -2.262 0.810 0.607 -2.279 0.307 -0.132 0.039 0.002
F -1.328 0.460 -2.289 -1.340 0.458 -2.309 -0.215 -0.321 -0.250 0.004
F -0.108 -1.247 -2.835 -0.139 -1.254 -2.816 -0.145 -0.272 0.075 0.004
H 1.273 1.027 1.875 1.311 1.009 1.859 0.080 -0.143 -0.148 0.004
H 1.760 1.481 0.211 1.725 1.491 0.199 -0.586 -0.094 0.352 0.008
H -0.619 1.466 -0.148 -0.620 1.498 -0.127 0.020 0.129 0.081 0.003
H -1.054 -1.272 -0.405 -1.055 -1.297 -0.405 -0.865 -0.707 0.182 0.009

Sum of the work: 0.396 eV. Energy above the relaxed shape: 0.392 eV

**CC(=O)OC#[N+][O-]**

10
positions, relaxed positions, forces, work
C -0.828 1.104 1.268 -0.816 1.121 1.224 0.010 1.466 -2.759 0.073
C -0.129 0.617 -0.046 -0.139 0.729 -0.047 -1.637 5.723 0.584 0.328
O 0.066 1.364 -0.974 0.128 1.405 -0.987 0.102 -0.548 0.038 -0.008
O 0.204 -0.614 -0.034 0.167 -0.632 -0.004 1.161 -3.804 -0.214 0.010
C 0.808 -1.072 -1.175 0.769 -1.092 -1.105 -1.824 3.918 2.508 0.084
N 1.151 -2.133 -1.461 1.173 -2.120 -1.526 2.484 -5.983 -4.089 0.121
O 1.571 -3.075 -2.175 1.651 -3.027 -2.159 -0.929 1.974 2.101 0.027
H -1.065 2.219 1.214 -1.072 2.172 1.178 0.377 -1.688 -0.332 0.044
H -0.170 0.969 2.058 -0.152 0.928 2.064 0.957 -0.591 1.647 0.026
H -1.729 0.546 1.346 -1.710 0.517 1.360 -0.698 -0.467 0.516 0.004

Sum of the work: 0.709 eV. Energy above the relaxed shape: 0.703 eV